Isomers (computed, isolated molecules, 298.15 K):

**C11H19N3O2S (±0.3 kcal/mol)**

isomer	enthalpy above the lowest of these (kcal/mol)
C=C(CN)c1cnsc1C[C@@H](C)[C@H](NO)OC	3.1
C=C(CN)c1cnsc1C[C@@H](C)[C@@H](NO)OC	0.0

**C11H20N6O (±0.8 kcal/mol)**

isomer	enthalpy above the lowest of these (kcal/mol)
CO[C@@]12C[C@@H](CNc3nn[nH]n3)C[C@@H]1CC[C@@H]2N	38.8
C[C@@H](C(=O)N[C@H]1CCNC1)C(C)(C)n1ncnn1	17.9
N#CN1CC[C@@](N)(NC(=O)N[C@@H]2CCCNC2)C1	0.0